Bonds broken and formed (calculated, isolated molecules, 298.15 K, bond dissociation enthalpies in kcal/mol, machine-learned potential, ±0.5 kcal/mol)

CSCC=CC(C)C + [H][H] (hydrogen) → CSC (dimethyl sulfide) + C=CC(C)C; broken C-C in CSCC=CC(C)C 94.5, H-H in [H][H] (hydrogen) 104.1; formed C-H in CSC (dimethyl sulfide) 93.5, C-H in C=CC(C)C 111.0; ΔH 198.6 - 204.5 = -5.9 kcal/mol